Isomers of C12H8FN3O2, calculated (gas phase, 298.15 K, machine-learned potential, ±0.8 kcal/mol)

isomer: enthalpy above the lowest of these (kcal/mol)
- O=C(CC#Cc1cccc(F)c1)Nc1ncon1: 4.7
- C#Cc1c(F)ncc2c([C@@H](C)C(=O)O)cnnc12: 0.0